**Computed conformers (isolated molecules, atoms numbered as in the SMILES, hydrogens last, machine-learned potential, ±0.4 kJ/mol)**

CN(CO)c1cccc(NN)c1:

conformer	shape	ΔE (kJ/mol)
1	C1-N2-C3-O4 -76°; N2-C3-O4-H18 -63°; C1-N2-C5-C6 164°; C8-C9-N10-N11 157°; C9-N10-N11-H23 -33°	0.00
2	C1-N2-C3-O4 -124°; N2-C3-O4-H18 46°; C1-N2-C5-C6 -176°; C8-C9-N10-N11 -25°; C9-N10-N11-H23 -32°	4.68
3	C1-N2-C3-O4 125°; N2-C3-O4-H18 -46°; C1-N2-C5-C6 -5°; C8-C9-N10-N11 -26°; C9-N10-N11-H23 -91°	8.97
4	C1-N2-C3-O4 -78°; N2-C3-O4-H18 177°; C1-N2-C5-C6 158°; C8-C9-N10-N11 -156°; C9-N10-N11-H23 33°	10.54
5	C1-N2-C3-O4 -66°; N2-C3-O4-H18 157°; C1-N2-C5-C6 -53°; C8-C9-N10-N11 -25°; C9-N10-N11-H23 -33°	11.64

CN(CO)c1cnc(NN[C@H](O)C=O)[nH]1:

conformer	shape	ΔE (kJ/mol)
1	C1-N2-C3-O4 155°; N2-C3-O4-H21 -57°; C1-N2-C5-C6 -8°; N7-C8-N9-N10 -151°; C8-N9-N10-C11 -150°; hydrogen bond O12-H···O14 2.04 Å; hydrogen bond N15-H···O4 2.22 Å	0.00
2	C1-N2-C3-O4 -154°; N2-C3-O4-H21 56°; C1-N2-C5-C6 8°; N7-C8-N9-N10 150°; C8-N9-N10-C11 152°; hydrogen bond N15-H···O4 2.23 Å	0.14
3	C1-N2-C3-O4 -154°; N2-C3-O4-H21 57°; C1-N2-C5-C6 9°; N7-C8-N9-N10 148°; C8-N9-N10-C11 146°; hydrogen bond N15-H···O4 2.23 Å	1.16
4	C1-N2-C3-O4 -155°; N2-C3-O4-H21 55°; C1-N2-C5-C6 7°; N7-C8-N9-N10 -150°; C8-N9-N10-C11 -150°; hydrogen bond N15-H···O4 2.22 Å	2.19
5	C1-N2-C3-O4 -154°; N2-C3-O4-H21 56°; C1-N2-C5-C6 9°; N7-C8-N9-N10 147°; C8-N9-N10-C11 146°; hydrogen bond N15-H···O4 2.22 Å	6.01

CN(CO)c1cnc[nH]1:

conformer	shape	ΔE (kJ/mol)
1	C1-N2-C3-O4 -155°; N2-C3-O4-H15 57°; C1-N2-C5-C6 8°; hydrogen bond N9-H···O4 2.19 Å	0.00
2	C1-N2-C3-O4 -62°; N2-C3-O4-H15 -65°; C1-N2-C5-C6 144°	8.02
3	C1-N2-C3-O4 -157°; N2-C3-O4-H15 -164°; C1-N2-C5-C6 -2°; hydrogen bond N9-H···O4 2.22 Å	11.77
4	C1-N2-C3-O4 -62°; N2-C3-O4-H15 179°; C1-N2-C5-C6 93°	14.13

CN(CO)c1cnccn1:

conformer	shape	ΔE (kJ/mol)
1	C1-N2-C3-O4 -84°; N2-C3-O4-H16 -73°; C1-N2-C5-C6 -22°	0.00
2	C1-N2-C3-O4 -75°; N2-C3-O4-H16 -68°; C1-N2-C5-C6 167°	11.28
3	C1-N2-C3-O4 -124°; N2-C3-O4-H16 53°; C1-N2-C5-C6 -176°	11.86
4	C1-N2-C3-O4 -80°; N2-C3-O4-H16 178°; C1-N2-C5-C6 164°	16.45

CN(CO)c1nc(C#N)sc1C(=O)O:

conformer	shape	ΔE (kJ/mol)
1	C1-N2-C3-O4 -80°; N2-C3-O4-H20 -75°; C1-N2-C5-N6 -13°; S10-C11-C12-O13 167°; C11-C12-O14-H21 177°; hydrogen bond O4-H···O13 1.97 Å	0.00
2	C1-N2-C3-O4 -77°; N2-C3-O4-H20 -73°; C1-N2-C5-N6 142°; S10-C11-C12-O13 164°; C11-C12-O14-H21 176°	6.58
3	C1-N2-C3-O4 -54°; N2-C3-O4-H20 -65°; C1-N2-C5-N6 91°; S10-C11-C12-O13 -8°; C11-C12-O14-H21 -1°; hydrogen bond O4-H···N6 2.19 Å	11.72
4	C1-N2-C3-O4 -74°; N2-C3-O4-H20 -73°; C1-N2-C5-N6 137°; S10-C11-C12-O13 -13°; C11-C12-O14-H21 -178°	12.78

CN(CO)c1nncc(Cl)n1:

conformer	shape	ΔE (kJ/mol)
1	C1-N2-C3-O4 91°; N2-C3-O4-H17 74°; C1-N2-C5-N6 -162°; hydrogen bond O4-H···N6 2.28 Å	0.00
2	C1-N2-C3-O4 90°; N2-C3-O4-H17 76°; C1-N2-C5-N6 13°	3.85